# Isomers (computed, gas phase, 298.15 K)

## C7H12O3S (±0.5 kcal/mol)

isomer: relative enthalpy (kcal/mol)
CS(=O)(=O)[C@H]1CC[C@@H]1[C@H]1CO1: 49.0
CS(=O)(=O)/C=C\[C@H]1C[C@@H]1CO: 43.8
COC(=O)[C@H]1CC[C@@H]1[S@@](C)=O: 27.7
CC(=O)C[C@H]1C[C@@H]1S(C)(=O)=O: 23.0
CC(=O)[C@H]1CC[C@@H]1S(C)(=O)=O: 20.6
CS(=O)(=O)C1=CCC[C@H]1CO: 19.0
C[S@](=O)[C@@H]1CC[C@@H]1CC(=O)O: 17.6
CS(=O)(=O)[C@H]1CCC=C1CO: 16.8
C=C[C@H](S)OC(=O)CCCO: 13.3
CS(=O)(=O)[C@H]1CC[C@H](C=O)C1: 9.9
CS(=O)(=O)[C@H]1CCC[C@@H]1C=O: 9.7
CS[C@H]1C(=O)OC[C@@H]1CCO: 0.0

## C17H22F2N2OS (±0.3 kcal/mol)

O=C(N[C@H]1CCc2ccncc2CC1)[C@H]1CC[C@H](C(F)F)SC1: 1.0
O=C(N[C@H]1CCc2ccncc2CC1)[C@@H]1CC[C@@H](C(F)F)SC1: 0.8
O=C(N[C@H]1CCc2ccncc2CC1)[C@H]1CC[C@@H](C(F)F)SC1: 0.0

## C6H14O2 (±0.4 kcal/mol)

CCC[C@H](O)COC: 7.5
CO[C@H](O)CC(C)C: 0.0

## C10H15ClN2O2 (±0.7 kcal/mol)

CO[C@H]1C[C@]1(Cl)NC(=O)[C@]12CC[C@H]1NC2: 14.4
CC[C@H](CCl)[C@](C)(C=O)c1nonc1C: 0.0

## C8H10O (±0.19 kcal/mol)

C#CC(=C)CO/C=C\C: 0.3
C#CC(=C)CO/C=C/C: 0.0

## C5H11NO2 (±0.18 kcal/mol)

COC/N=C\CCO: 5.3
COC/N=C/CCO: 0.0

## C7H11NO (±0.4 kcal/mol)

C=C(C)C(=N)C[C@H]1CO1: 19.7
CC(=O)CC#CCCN: 13.6
N=C(C=O)CC1CCC1: 6.4
CCC#CCNC(C)=O: 1.3
CC(=O)CC(=N)C1CC1: 0.0

## C9H12 (±0.19 kcal/mol)

C=C/C=C\C=C/C(=C)C: 6.1
C=C/C=C/C=C\C(=C)C: 4.2
C=C/C=C\C=C\C(=C)C: 1.5
C=C/C=C/C=C/C(=C)C: 0.0